Conformers (calculated, gas phase, atoms numbered as in the SMILES, hydrogens last, ±0.4 kJ/mol)

**O[C@@H](/C=C\S)c1cccs1**

conformer  shape                                                                       relative energy (kJ/mol)
1          H11-O1-C2-C3 -173°; O1-C2-C3-C4 -148°; C3-C4-S5-H15 155°; O1-C2-C6-C7 135°  0.0
2          H11-O1-C2-C3 -170°; O1-C2-C3-C4 -169°; C3-C4-S5-H15 -17°; O1-C2-C6-C7 98°   0.9
3          H11-O1-C2-C3 50°; O1-C2-C3-C4 -134°; C3-C4-S5-H15 160°; O1-C2-C6-C7 144°    2.5
4          H11-O1-C2-C3 -174°; O1-C2-C3-C4 -143°; C3-C4-S5-H15 154°; O1-C2-C6-C7 -30°  3.1
5          H11-O1-C2-C3 -172°; O1-C2-C3-C4 -148°; C3-C4-S5-H15 -31°; O1-C2-C6-C7 -49°  7.0

18
O[C@@H](/C=C\S)c1cccs1 conformer 1, 0.0 kJ/mol
O 0.06 -0.79 -2.40
C 0.25 -0.01 -1.22
C -0.69 1.14 -1.33
C -0.46 2.36 -0.84
S 0.98 2.76 0.10
C 0.03 -0.81 0.03
C 0.81 -0.83 1.15
C 0.28 -1.66 2.18
C -0.89 -2.26 1.81
S -1.35 -1.82 0.22
H 0.58 -1.59 -2.30
H 1.28 0.38 -1.18
H -1.63 0.94 -1.83
H -1.19 3.15 -0.94
H 0.98 4.06 -0.20
H 1.73 -0.27 1.24
H 0.75 -1.81 3.14
H -1.50 -2.94 2.37

18
O[C@@H](/C=C\S)c1cccs1 conformer 2, 0.9 kJ/mol
O 0.75 -2.33 0.53
C -0.17 -1.24 0.42
C -0.57 -0.90 1.83
C -1.56 -0.08 2.18
S -2.61 0.84 1.12
C 0.42 -0.10 -0.35
C 0.22 0.20 -1.67
C 0.97 1.32 -2.11
C 1.73 1.85 -1.11
S 1.53 1.01 0.37
H 1.13 -2.47 -0.34
H -1.07 -1.56 -0.13
H 0.00 -1.40 2.60
H -1.79 0.07 3.22
H -1.87 0.76 0.01
H -0.45 -0.37 -2.30
H 0.95 1.71 -3.12
H 2.39 2.70 -1.16

18
O[C@@H](/C=C\S)c1cccs1 conformer 3, 2.5 kJ/mol
O 0.13 2.40 0.24
C 0.00 1.01 0.51
C -1.44 0.64 0.65
C -1.95 -0.13 1.61
S -0.96 -0.92 2.83
C 0.66 0.27 -0.61
C 1.37 -0.89 -0.53
C 1.77 -1.39 -1.80
C 1.35 -0.58 -2.82
S 0.48 0.77 -2.24
H -0.39 2.88 0.90
H 0.53 0.75 1.43
H -2.11 1.03 -0.12
H -3.00 -0.36 1.64
H -1.94 -1.12 3.71
H 1.59 -1.38 0.41
H 2.35 -2.28 -1.95
H 1.53 -0.70 -3.87

18
O[C@@H](/C=C\S)c1cccs1 conformer 4, 3.1 kJ/mol
O -0.80 -0.27 -2.20
C 0.08 0.13 -1.16
C -0.26 1.56 -0.84
C 0.62 2.50 -0.52
S 2.34 2.19 -0.32
C -0.09 -0.75 0.05
C -1.22 -1.40 0.47
C -1.03 -2.11 1.68
C 0.25 -1.99 2.16
S 1.22 -1.02 1.14
H -0.65 -1.21 -2.35
H 1.12 0.09 -1.49
H -1.32 1.80 -0.87
H 0.29 3.51 -0.29
H 2.74 3.44 -0.61
H -2.15 -1.35 -0.08
H -1.80 -2.69 2.17
H 0.67 -2.43 3.05

**NCC(=O)NCCO**

conformer  shape                                                                                                                                                       relative energy (kJ/mol)
1          H9-N1-C2-C3 -92°; N1-C2-C3-O4 169°; C2-C3-N5-C6 -173°; C3-N5-C6-C7 -67°; N5-C6-C7-O8 83°; hydrogen bond N5-H···N1 2.15 Å; hydrogen bond O8-H···O4 1.85 Å    0.0
2          H9-N1-C2-C3 -153°; N1-C2-C3-O4 -167°; C2-C3-N5-C6 -178°; C3-N5-C6-C7 -64°; N5-C6-C7-O8 84°; hydrogen bond N5-H···N1 2.15 Å; hydrogen bond O8-H···O4 1.85 Å  0.0
3          H9-N1-C2-C3 -88°; N1-C2-C3-O4 167°; C2-C3-N5-C6 179°; C3-N5-C6-C7 81°; N5-C6-C7-O8 62°                                                                      7.7
4          H9-N1-C2-C3 -156°; N1-C2-C3-O4 -165°; C2-C3-N5-C6 -175°; C3-N5-C6-C7 91°; N5-C6-C7-O8 61°; hydrogen bond N5-H···N1 2.17 Å                                   10.8
5          H9-N1-C2-C3 -86°; N1-C2-C3-O4 167°; C2-C3-N5-C6 -177°; C3-N5-C6-C7 131°; N5-C6-C7-O8 58°                                                                    10.9

18
NCC(=O)NCCO conformer 1, 0.0 kJ/mol
N 0.26 2.11 1.67
C 0.13 0.70 2.06
C -0.08 -0.23 0.88
O -0.01 -1.44 1.03
N -0.37 0.38 -0.28
C -0.76 -0.33 -1.49
C 0.34 -1.19 -2.10
O 0.45 -2.46 -1.50
H 1.22 2.35 1.52
H -0.09 2.71 2.39
H 0.99 0.31 2.61
H -0.74 0.58 2.70
H -0.42 1.38 -0.23
H -1.05 0.43 -2.21
H -1.62 -0.96 -1.29
H 1.29 -0.64 -2.04
H 0.11 -1.36 -3.15
H 0.36 -2.34 -0.54

18
NCC(=O)NCCO conformer 2, 0.0 kJ/mol
N 1.71 2.14 -0.09
C 0.94 1.64 1.04
C -0.08 0.58 0.65
O -0.95 0.24 1.45
N 0.07 0.07 -0.57
C -0.82 -0.92 -1.16
C -0.85 -2.26 -0.43
O -1.74 -2.29 0.66
H 2.61 2.47 0.20
H 1.23 2.92 -0.53
H 1.62 1.16 1.74
H 0.40 2.40 1.60
H 0.84 0.45 -1.10
H -1.84 -0.52 -1.19
H -0.49 -1.07 -2.18
H 0.17 -2.52 -0.13
H -1.20 -3.02 -1.13
H -1.60 -1.46 1.15

18
NCC(=O)NCCO conformer 3, 7.7 kJ/mol
N -2.44 0.49 0.86
C -1.29 0.27 1.73
C 0.04 0.39 1.00
O 1.09 0.47 1.62
N -0.04 0.36 -0.35
C 1.14 0.49 -1.18
C 1.89 -0.83 -1.30
O 1.09 -1.83 -1.91
H -2.68 1.47 0.83
H -3.25 0.01 1.21
H -1.23 0.94 2.59
H -1.33 -0.75 2.12
H -0.96 0.33 -0.74
H 1.80 1.24 -0.74
H 0.83 0.82 -2.16
H 2.22 -1.15 -0.31
H 2.76 -0.70 -1.94
H 0.36 -2.02 -1.32

18
NCC(=O)NCCO conformer 4, 10.8 kJ/mol
N 0.96 1.92 -1.34
C 1.90 1.17 -0.52
C 1.27 -0.05 0.14
O 1.83 -0.62 1.07
N 0.10 -0.44 -0.40
C -0.68 -1.51 0.19
C -1.68 -0.99 1.20
O -2.61 -0.09 0.62
H 1.45 2.45 -2.04
H 0.44 2.58 -0.78
H 2.71 0.79 -1.15
H 2.37 1.74 0.28
H -0.30 0.17 -1.09
H -1.19 -2.05 -0.61
H 0.01 -2.19 0.67
H -1.15 -0.43 1.97
H -2.19 -1.83 1.68
H -3.24 -0.60 0.10

**OB(O)[C@@H]1CNCC[C@@H]1Cc1ccc2ccccc2c1**

conformer  shape                                                                                                                                 relative energy (kJ/mol)
1          H21-O1-B2-O3 -179°; O1-B2-O3-H22 0°; O1-B2-C4-C5 -3°; C8-C9-C10-C11 61°; C9-C10-C11-C12 69°; B2 on C4 equatorial; C10 on C9 axial     0.0
2          H21-O1-B2-O3 -171°; O1-B2-O3-H22 4°; O1-B2-C4-C5 79°; C8-C9-C10-C11 -70°; C9-C10-C11-C12 83°; B2 on C4 axial; C10 on C9 equatorial    2.4
3          H21-O1-B2-O3 3°; O1-B2-O3-H22 -169°; O1-B2-C4-C5 -83°; C8-C9-C10-C11 -71°; C9-C10-C11-C12 -95°; B2 on C4 axial; C10 on C9 equatorial  5.8
4          H21-O1-B2-O3 -179°; O1-B2-O3-H22 -179°; O1-B2-C4-C5 4°; C8-C9-C10-C11 60°; C9-C10-C11-C12 68°; B2 on C4 equatorial; C10 on C9 axial   8.0
5          H21-O1-B2-O3 2°; O1-B2-O3-H22 2°; O1-B2-C4-C5 -143°; C8-C9-C10-C11 68°; C9-C10-C11-C12 73°; B2 on C4 axial; C10 on C9 equatorial      9.0

**C=CC[C@@]1(C)C[C@H]2[C@H](CNCN2C)CO1**

conformer  shape                                                                                                                                                                         relative energy (kJ/mol)
1          C1-C2-C3-C4 124°; C2-C3-C4-C5 176°; C3 on C4 equatorial; C5 on C4 axial; N12 on C7 axial; C9 on C8 equatorial; C6 on C7 equatorial; C14 on C8 axial; C13 on N12 equatorial    0.0
2          C1-C2-C3-C4 116°; C2-C3-C4-C5 -67°; C3 on C4 equatorial; C5 on C4 axial; N12 on C7 axial; C9 on C8 equatorial; C6 on C7 equatorial; C14 on C8 axial; C13 on N12 equatorial    1.8
3          C1-C2-C3-C4 113°; C2-C3-C4-C5 55°; C3 on C4 equatorial; C5 on C4 axial; N12 on C7 axial; C9 on C8 equatorial; C6 on C7 equatorial; C14 on C8 axial; C13 on N12 equatorial     6.1
4          C1-C2-C3-C4 -107°; C2-C3-C4-C5 -180°; C3 on C4 equatorial; C5 on C4 axial; N12 on C7 axial; C9 on C8 equatorial; C6 on C7 equatorial; C14 on C8 axial; C13 on N12 equatorial  7.0
5          C1-C2-C3-C4 -25°; C2-C3-C4-C5 179°; C3 on C4 equatorial; C5 on C4 axial; N12 on C7 axial; C9 on C8 equatorial; C6 on C7 equatorial; C14 on C8 axial; C13 on N12 equatorial    13.5

**CS(=O)(=O)CNC(=O)[C@@H](C=O)CCl**

conformer  shape                                                                                                                      relative energy (kJ/mol)
1          C1-S2-C5-N6 -65°; S2-C5-N6-C7 97°; C5-N6-C7-O8 3°; N6-C7-C9-C10 17°; C7-C9-C10-O11 -23°; hydrogen bond N6-H···O11 1.91 Å   0.0
2          C1-S2-C5-N6 66°; S2-C5-N6-C7 -98°; C5-N6-C7-O8 1°; N6-C7-C9-C10 50°; C7-C9-C10-O11 -61°; hydrogen bond N6-H···O11 2.14 Å   4.8
3          C1-S2-C5-N6 -69°; S2-C5-N6-C7 102°; C5-N6-C7-O8 7°; N6-C7-C9-C10 96°; C7-C9-C10-O11 -10°                                   8.1
4          C1-S2-C5-N6 69°; S2-C5-N6-C7 -95°; C5-N6-C7-O8 -1°; N6-C7-C9-C10 -27°; C7-C9-C10-O11 30°; hydrogen bond N6-H···O11 1.93 Å  9.6
5          C1-S2-C5-N6 -71°; S2-C5-N6-C7 100°; C5-N6-C7-O8 7°; N6-C7-C9-C10 -66°; C7-C9-C10-O11 117°                                  10.3

**C/N=C(\Cc1ccc(Cl)cc1)c1ccncc1**

conformer  shape                                                   relative energy (kJ/mol)
1          N2-C3-C4-C5 99°; C3-C4-C5-C6 -26°; N2-C3-C12-C13 -168°  0.0
2          N2-C3-C4-C5 99°; C3-C4-C5-C6 154°; N2-C3-C12-C13 -168°  0.1
3          N2-C3-C4-C5 -96°; C3-C4-C5-C6 25°; N2-C3-C12-C13 -15°   0.1
4          N2-C3-C4-C5 83°; C3-C4-C5-C6 -161°; N2-C3-C12-C13 17°   1.4